Geometry of OB(O)CS[C@H]1C[C@]2(Oc3ncco3)CCCC[C@@H]2N1, C12H19BN2O4S (calculated, gas phase, Å, at the energy minimum)

39
OB(O)CS[C@H]1C[C@]2(Oc3ncco3)CCCC[C@@H]2N1
O -2.67 -3.81 3.62
B -2.47 -3.53 2.30
O -1.68 -4.40 1.62
C -3.13 -2.28 1.58
S -2.33 -1.84 0.02
C -0.75 -1.17 0.67
C 0.20 -0.95 -0.52
C 0.51 0.55 -0.49
O 0.49 1.17 -1.80
C 1.33 0.73 -2.71
N 2.13 -0.29 -2.68
C 2.74 -0.25 -3.94
C 2.26 0.80 -4.63
O 1.34 1.45 -3.84
C 1.81 0.87 0.24
C 1.92 2.35 0.60
C 0.75 2.77 1.47
C -0.56 2.55 0.73
C -0.72 1.12 0.23
N -0.86 0.14 1.30
H -3.23 -3.16 4.06
H -1.59 -4.11 0.71
H -4.16 -2.54 1.31
H -3.21 -1.40 2.23
H -0.37 -1.90 1.38
H 1.10 -1.55 -0.46
H -0.29 -1.20 -1.46
H 3.47 -0.98 -4.24
H 2.44 1.22 -5.61
H 2.64 0.53 -0.37
H 1.81 0.28 1.15
H 1.95 2.95 -0.31
H 2.87 2.52 1.12
H 0.76 2.19 2.40
H 0.84 3.82 1.75
H -1.42 2.80 1.36
H -0.61 3.21 -0.14
H -1.56 1.08 -0.48
H -1.71 0.26 1.82

Rotational constants (GHz): 0.517, 0.173, 0.146